## Proton affinities, calculated (gas phase, 298.15 K, ±0.019 eV)

### CN=NCC(=O)O

ion formed: atom, proton affinity (eV)
CN=NCC(O)=[OH+]: O, 8.531

### CN=NCC(C)=O

CN=NCC(C)=[OH+]: O, 8.778